**Conformers, computed (gas phase, atoms numbered as in the SMILES, hydrogens last, ±0.4 kJ/mol)**

**O=S(=O)(NC1CCCC1)[C@@]12NC[C@@H]1O[C@@H]1CCCC[C@@H]1CO2**

conformer,shape,relative energy (kJ/mol)
1,O1-S2-N4-C5 -21°; S2-N4-C5-C6 87°; O1-S2-C10-N11 -173°; O14 on C15 axial; C21 on C20 equatorial,0.0
2,O1-S2-N4-C5 40°; S2-N4-C5-C6 157°; O1-S2-C10-N11 -66°; O14 on C15 axial; C21 on C20 equatorial,7.8
3,O1-S2-N4-C5 -174°; S2-N4-C5-C6 -104°; O1-S2-C10-N11 -63°; O14 on C15 equatorial; C21 on C20 axial,10.9
4,O1-S2-N4-C5 -5°; S2-N4-C5-C6 78°; O1-S2-C10-N11 59°; O14 on C15 axial; C21 on C20 equatorial,14.2
5,O1-S2-N4-C5 60°; S2-N4-C5-C6 -82°; O1-S2-C10-N11 -168°; O14 on C15 axial; C21 on C20 equatorial; hydrogen bond N4-H···O22 2.19 Å,18.2

**O=S(=O)(NC1CCCC1)[C@@]12NC[C@@H]1O[C@@H]1CCCC[C@H]1CO2**

conformer,shape,relative energy (kJ/mol)
1,O1-S2-N4-C5 -44°; S2-N4-C5-C6 -149°; O1-S2-C10-N11 -80°,0.0
2,O1-S2-N4-C5 -176°; S2-N4-C5-C6 -53°; O1-S2-C10-N11 -60°,5.2
3,O1-S2-N4-C5 171°; S2-N4-C5-C6 113°; O1-S2-C10-N11 180°,7.5
4,O1-S2-N4-C5 151°; S2-N4-C5-C6 149°; O1-S2-C10-N11 173°,8.7
5,O1-S2-N4-C5 -6°; S2-N4-C5-C6 63°; O1-S2-C10-N11 -176°,9.5

**O=S(=O)(NC1CCCC1)[C@@]12NC[C@@H]1O[C@H]1CCCC[C@H]1CO2**

conformer,shape,relative energy (kJ/mol)
1,O1-S2-N4-C5 177°; S2-N4-C5-C6 -148°; O1-S2-C10-N11 -159°; O14 on C15 axial; C21 on C20 equatorial,0.0
2,O1-S2-N4-C5 -25°; S2-N4-C5-C6 -129°; O1-S2-C10-N11 -178°; O14 on C15 axial; C21 on C20 equatorial,3.2
3,O1-S2-N4-C5 91°; S2-N4-C5-C6 -72°; O1-S2-C10-N11 -179°; O14 on C15 axial; C21 on C20 equatorial,6.4
4,O1-S2-N4-C5 92°; S2-N4-C5-C6 -69°; O1-S2-C10-N11 -177°; O14 on C15 axial; C21 on C20 equatorial,6.6
5,O1-S2-N4-C5 -3°; S2-N4-C5-C6 -166°; O1-S2-C10-N11 54°; O14 on C15 axial; C21 on C20 equatorial,12.0